Bonds broken and formed, calculated (isolated molecules, 298.15 K, bond dissociation enthalpies in kcal/mol, from a machine-learned potential, ±0.5 kcal/mol)

SCC=C=CC1CO1 + chlorine, ClCl → SCC=C=CC1(Cl)CO1 + hydrogen chloride, Cl; broken C-H in SCC=C=CC1CO1 96.3, Cl-Cl in chlorine, ClCl 57.8; formed C-Cl in SCC=C=CC1(Cl)CO1 81.4, H-Cl in hydrogen chloride, Cl 103.0; ΔH 154.1 - 184.4 = -30.3 kcal/mol